**Computed reaction enthalpies from bond strengths (gas phase, 298.15 K, bond dissociation enthalpies in kJ/mol, machine-learned potential, ±2 kJ/mol)**

O=Cc1ccnc(C=O)c1 + methane (C) → acetaldehyde (CC=O) + 2-formylpyridine (O=Cc1ccccn1); broken C-C in O=Cc1ccnc(C=O)c1 403.0, C-H in methane (C) 438.0; formed C-C in acetaldehyde (CC=O) 353.0, C-H in 2-formylpyridine (O=Cc1ccccn1) 469.9; ΔH 841.0 - 822.9 = 18.1 kJ/mol